Reaction enthalpies from bond strengths (calculated, gas phase, 298.15 K, bond dissociation enthalpies in kJ/mol, ±2 kJ/mol)

CC(=O)NC=CN=[N+]=[N-] + methane, C → methyl azide, CN=[N+]=[N-] + C=CNC(C)=O
Broken: N-C in CC(=O)NC=CN=[N+]=[N-] 369.5, C-H in methane, C 438.0
Formed: N-C in methyl azide, CN=[N+]=[N-] 296.9, C-H in C=CNC(C)=O 471.2
ΔH = 807.5 - 768.1 = 39.4 kJ/mol

CC(C)(C)C=CN=[N+]=[N-] + methane, C → neopentane, CC(C)(C)C + C=CN=[N+]=[N-]
Broken: C-C in CC(C)(C)C=CN=[N+]=[N-] 416.5, C-H in methane, C 438.0
Formed: C-C in neopentane, CC(C)(C)C 366.4, C-H in C=CN=[N+]=[N-] 472.9
ΔH = 854.5 - 839.3 = 15.2 kJ/mol

COC(=O)C=CN=[N+]=[N-] + chloromethane, CCl → methane, C + [N-]=[N+]=NC=CC(=O)OCCl
Broken: H-C in COC(=O)C=CN=[N+]=[N-] 414.6, C-Cl in chloromethane, CCl 349.7
Formed: H-C in methane, C 438.0, C-Cl in [N-]=[N+]=NC=CC(=O)OCCl 342.9
ΔH = 764.3 - 780.9 = -16.6 kJ/mol

CP(C)C=CN=[N+]=[N-] + hydrogen, [H][H] → CPC + C=CN=[N+]=[N-]
Broken: P-C in CP(C)C=CN=[N+]=[N-] 365.2, H-H in hydrogen, [H][H] 435.4
Formed: P-H in CPC 335.3, C-H in C=CN=[N+]=[N-] 472.9
ΔH = 800.6 - 808.2 = -7.6 kJ/mol